Dissociation curves, computed (isolated molecules, molecules kept rigid in the shapes that they have in contact, zero with the same shapes far apart, ±0.4 kJ/mol)

CS[C@@](C)(N)O and acetone, CC(C)=O, H···O

distance (Å)	energy (kJ/mol)
1.46	-17
1.66	-36
1.86	-40
2.06	-38
2.26	-33
2.56	-26
2.86	-19
3.36	-12
3.86	-8
4.86	-4
5.86	-2
7.86	-1

uracil, O=c1cc[nH]c(=O)[nH]1 and glyoxal, O=CC=O, H···O

distance (Å)	energy (kJ/mol)
1.53	-11
1.73	-32
1.93	-37
2.13	-35
2.33	-30
2.63	-23
2.93	-17
3.43	-10
3.93	-6
4.93	-3
5.93	-2
7.93	-1

Br[C@@H]1C=CC1 and methane, C, Br···C

distance (Å)	energy (kJ/mol)
3.67	-3
3.87	-5
4.07	-5
4.27	-5
4.47	-4
4.77	-3
5.07	-2
5.57	-1
6.07	-1
7.07	0
8.07	0
10.07	0

carbon dioxide, O=C=O and acrolein, C=CC=O, C···O

distance (Å)	energy (kJ/mol)
2.40	-3
2.60	-12
2.80	-14
3.00	-13
3.20	-11
3.50	-8
3.80	-6
4.30	-3
4.80	-2
5.80	-1
6.80	0
8.80	0

O=C(O)CS and benzonitrile, N#Cc1ccccc1, H···N

distance (Å)	energy (kJ/mol)
1.48	-17
1.68	-38
1.88	-43
2.08	-40
2.28	-35
2.58	-27
2.88	-21
3.38	-13
3.88	-9
4.88	-4
5.88	-2
7.88	-1

C=C(C)N1CC1 and OC=O, N···H

distance (Å)	energy (kJ/mol)
1.34	-12
1.54	-45
1.74	-52
1.94	-49
2.14	-41
2.44	-31
2.74	-22
3.24	-12
3.74	-7
4.74	-3
5.74	-1
7.74	0